Bond dissociation enthalpies, computed (gas phase, 298.15 K, some bonds left out, ±1.9 kJ/mol)

**CC(C)C(=O)OO**

| bond | radicals formed | bond dissociation enthalpy (kJ/mol) |
| --- | --- | --- |
| O-O | CC(C)C([O])=O + [OH] | 192.5 |
| C-O | CC(C)[C]=O + [O]O | 346.5 |
| C-C | [CH3] + C[CH]C(=O)OO | 346.6 |
| C-H | C[C](C)C(=O)OO + [H] | 377.8 |
| O-H | CC(C)C(=O)O[O] + [H] | 407.1 |
| C-H | [CH2]C(C)C(=O)OO + [H] | 429.6 |

**CN(C)C1COCN1**

| bond | radicals formed | bond dissociation enthalpy (kJ/mol) |
| --- | --- | --- |
| C-N | C[N]C + [CH]1COCN1 | 328.0 |
| C-N | [CH3] + C[N]C1COCN1 | 332.3 |
| C-H | CN(C)[C]1COCN1 + [H] | 384.9 |
| C-H | CN(C)C1CO[CH]N1 + [H] | 386.9 |
| C-H | [CH2]N(C)C1COCN1 + [H] | 389.0 |
| C-H | CN(C)C1[CH]OCN1 + [H] | 393.3 |
| N-H | CN(C)C1COC[N]1 + [H] | 396.4 |

**CC(CS)CCO**

| bond | radicals formed | bond dissociation enthalpy (kJ/mol) |
| --- | --- | --- |
| C-S | [CH2]C(C)CCO + [SH] | 313.4 |
| C-C | C[CH]CCO + [CH2]S | 342.0 |
| S-H | CC(C[S])CCO + [H] | 361.2 |
| C-C | [CH2]C(C)CS + [CH2]O | 361.9 |
| C-C | C[CH]CS + [CH2]CO | 363.0 |
| C-C | [CH3] + OCC[CH]CS | 364.7 |
| C-H | CC(CS)C[CH]O + [H] | 391.3 |
| C-O | [CH2]CC(C)CS + [OH] | 392.5 |
| C-H | CC([CH]S)CCO + [H] | 394.2 |
| C-H | C[C](CS)CCO + [H] | 400.5 |
| C-H | CC([CH]CO)CS + [H] | 416.3 |
| C-H | [CH2]C(CS)CCO + [H] | 425.1 |
| O-H | CC(CS)CC[O] + [H] | 436.7 |

**CC#CCC(=O)OO**

| bond | radicals formed | bond dissociation enthalpy (kJ/mol) |
| --- | --- | --- |
| O-O | CC#CCC([O])=O + [OH] | 187.9 |
| C-O | CC#CC[C]=O + [O]O | 340.4 |
| C-H | CC#C[CH]C(=O)OO + [H] | 350.5 |
| C-H | [CH2]C#CCC(=O)OO + [H] | 383.6 |
| O-H | CC#CCC(=O)O[O] + [H] | 402.3 |
| C-C | [C]#CC + [CH2]C(=O)OO | 492.6 |
| C-C | [CH3] + [C]#CCC(=O)OO | 531.4 |

**C=C(CC(C)=O)C1CC1**

| bond | radicals formed | bond dissociation enthalpy (kJ/mol) |
| --- | --- | --- |
| C-C | [CH2]C(=C)C1CC1 + C[C]=O | 296.0 |
| C-H | C=C([CH]C(C)=O)C1CC1 + [H] | 351.7 |
| C-C | C=C(C[C]=O)C1CC1 + [CH3] | 353.2 |
| C-C | C=[C]C1CC1 + [CH2]C(C)=O | 383.9 |
| C-H | C=C(CC(C)=O)[C]1CC1 + [H] | 401.1 |
| C-H | [CH2]C(=O)CC(=C)C1CC1 + [H] | 402.3 |
| C-C | C=[C]CC(C)=O + [CH]1CC1 | 454.5 |
| C-H | C=C(CC(C)=O)C1[CH]C1 + [H] | 456.1 |
| C-H | [CH]=C(CC(C)=O)C1CC1 + [H] | 469.2 |

**NC1CC(=O)N(Cl)C1**

| bond | radicals formed | bond dissociation enthalpy (kJ/mol) |
| --- | --- | --- |
| Cl-N | NC1C[N]C(=O)C1 + [Cl] | 265.6 |
| C-N | [NH2] + O=C1C[CH]CN1Cl | 357.3 |
| C-H | N[C]1CC(=O)N(Cl)C1 + [H] | 383.7 |
| C-H | NC1[CH]N(Cl)C(=O)C1 + [H] | 395.2 |
| C-H | NC1[CH]C(=O)N(Cl)C1 + [H] | 400.3 |
| N-H | [NH]C1CC(=O)N(Cl)C1 + [H] | 422.1 |